Isomers of C12H17N5O6S (calculated, gas phase, 298.15 K, machine-learned potential, ±1.4 kJ/mol)

isomer	enthalpy above the lowest of these (kJ/mol)
CC(=O)N[C@@](COC(/C=N/O)=N\O)(c1cnncc1C)S(C)(=O)=O	0.0
CC(=O)N[C@@](COC(/C=N/O)=N/O)(c1cnncc1C)S(C)(=O)=O	1.5
CC(=O)N[C@@](COC(/C=N\O)=N\O)(c1cnncc1C)S(C)(=O)=O	21.2
CC(=O)N[C@@](COC(/C=N\O)=N/O)(c1cnncc1C)S(C)(=O)=O	22.8